Deprotonation enthalpies of CSN1CC(C)CC1=O (calculated, isolated molecules, 298.15 K, from a machine-learned potential, ±2 kJ/mol)

ion formed	atom	deprotonation enthalpy (kJ/mol)
CSN1CC(C)[CH-]C1=O	C	1538.7